**Calculated geometry (gas phase, Å, at the energy minimum)**

16
C4H9NOS
H 0.0891 -1.8327 1.4868
S 0.1385 1.3358 -0.4659
H 0.7201 -2.3259 -0.8890
H 1.6750 2.0496 1.2210
H -1.5843 -0.6174 -1.5311
C 0.6833 -0.3078 -0.0326
C -0.2898 -1.1988 0.7002
H -1.2688 -0.7669 0.8649
H 1.7396 -0.3466 0.2024
H 0.0683 1.5971 1.8888
H -0.5632 -1.2482 -2.6321
O -1.3501 1.3107 -0.4813
N -0.9789 -1.4071 -1.7236
C 0.5963 2.1095 1.0873
H 0.2820 3.1484 1.0263
C 0.0430 -1.4998 -0.7218
SMILES: C[S@](=O)[C@H]1C[C@H]1N

16
C4H9NOS
H 2.3438 1.7378 1.6868
S -1.2825 0.2513 -1.0812
H 1.1778 1.5454 -0.5334
H 1.3664 -0.8704 -0.7258
H -0.7969 0.0675 1.3022
H 1.4498 -1.0428 1.1104
C 1.0977 -0.4938 0.2507
C -0.2516 0.1543 0.3723
H -2.5420 -1.5834 -1.8566
H -2.4726 -1.5559 -0.0736
N 1.3470 1.5715 1.6492
H 0.8904 2.4649 1.7760
C 0.9870 0.9949 0.3819
O -0.3622 0.2998 -2.2450
H -1.0513 -2.1100 -1.0219
C -1.9010 -1.4311 -0.9922
SMILES: C[S@](=O)[C@H]1C[C@@H]1N

16
C4H9NOS
H 2.0232 -0.2688 0.0146
H 2.7062 0.1148 -1.6024
H -0.8386 -1.5830 -0.8879
H -1.8858 1.2021 -0.0352
O 0.3735 1.7759 -1.0147
H 0.3828 1.3250 1.0346
N 0.2382 0.5012 1.6105
C 1.9069 -0.3842 -1.0605
H -0.1158 0.8071 2.5071
C -1.8629 0.1333 0.1313
C -0.6952 -0.5833 -0.4994
H -0.9212 -1.2571 1.5647
C -0.7257 -0.3645 0.9856
H -2.8168 -0.3720 0.1521
H 1.8668 -1.4361 -1.3407
S 0.3644 0.3896 -1.5596
SMILES: C[S@](=O)[C@@H]1C[C@@H]1N

15
C4H8OS2
H 0.2753 1.1419 -1.3109
H -2.2880 0.3915 0.1660
H 0.0193 -0.3597 -2.3388
C 1.5729 -0.5394 -0.7431
S -0.2322 0.1932 1.3393
H 1.9840 -1.4304 -1.1964
C -2.0047 -0.0067 1.1379
C 0.3824 0.0706 -1.4175
H -0.2374 -1.7008 -0.1684
C 0.2084 -0.7144 -0.1432
O 0.0467 1.6290 1.0666
H -2.2653 -1.0598 1.2286
S 2.8953 0.4140 -0.0060
H -2.4739 0.5648 1.9347
H 2.1173 1.4061 0.4511
SMILES: C[S@](=O)[C@H]1C[C@H]1S

15
C4H8OS2
O 0.4772 -0.8338 -1.9704
H 2.1467 -0.1606 -0.0978
H -0.4543 1.2579 0.7818
C 0.3757 -0.8091 1.0167
C 1.4767 0.1596 0.6876
H 0.3736 -1.7229 0.4400
H -2.5532 0.6026 -0.8000
C 0.0656 0.4559 0.2757
C -1.9859 -0.1825 -1.2978
H -2.3756 -0.3499 -2.2985
S -0.2792 0.3434 -1.4769
S 2.2038 1.0487 2.0453
H -2.0018 -1.1060 -0.7228
H 2.4907 2.1719 1.3766
H 0.0401 -0.8753 2.0405
SMILES: C[S@](=O)[C@H]1C[C@@H]1S

15
C4H8OS2
H -1.0227 0.5913 -1.8199
C -0.2133 -0.0024 0.7681
C -1.4760 1.3316 -1.1639
C 1.1014 -0.4171 1.3509
C 0.6779 -0.9385 0.0067
H 1.8930 0.3188 1.3340
O 0.9697 1.9973 -0.4453
H 1.1855 -0.5030 -0.8433
H -1.6357 2.2661 -1.6956
S 0.0692 -2.5980 -0.1889
H 1.0760 -1.0932 2.1912
H -1.1231 -0.3857 1.2113
H -2.4168 0.9688 -0.7524
H 1.2536 -3.2184 -0.1321
S -0.3385 1.6823 0.1792
SMILES: C[S@](=O)[C@@H]1C[C@H]1S